## Bonds broken and formed (computed, gas phase, 298.15 K, bond dissociation enthalpies in kJ/mol, from a machine-learned potential, ±2 kJ/mol)

COc1coc(CN)n1 + hydrogen peroxide (OO) → COc1coc(O)n1 + NCO; broken C-C in COc1coc(CN)n1 439, O-O in hydrogen peroxide (OO) 210; formed C-O in COc1coc(O)n1 510, C-O in NCO 387; ΔH 649 - 897 = -248 kJ/mol